## Binding of pairs of molecules, calculated (isolated molecules, best geometry found, against the relaxed molecules far apart, machine-learned potential, ±0.004 eV)

{"pair": "CC(C)/C=N/N with Cl", "binding_energy_ev": 0.373}
{"pair": "C=C/C=C/CS with CN(C)C", "binding_energy_ev": 0.202}
{"pair": "CNC(N)=O with C", "binding_energy_ev": 0.068}